## Computed heats of reaction (gas phase, 298.15 K, ±3 kJ/mol)

reaction	reaction enthalpy (kJ/mol)	Gibbs energy of reaction (kJ/mol)
CSc1ccnc(Br)c1 + ClCl (chlorine) = ClCSc1ccnc(Br)c1 + Cl (hydrogen chloride)	-99	-96
CSc1ccnc(Br)c1 + ClCl (chlorine) = CSc1cc(Cl)nc(Br)c1 + Cl (hydrogen chloride)	-124	-122
CSc1ccnc(Br)c1 + ClCl (chlorine) = CSc1ccnc(Br)c1Cl + Cl (hydrogen chloride)	-97	-95
CSc1ccnc(Br)c1 + O[N+](=O)[O-] (nitric acid) = CSc1cc(Br)nc([N+](=O)[O-])c1 + O (water)	-114	-108
CSc1ccnc(Br)c1 + Cl (hydrogen chloride) = CSc1ccnc(Cl)c1 + Br (hydrogen bromide)	2	3
CSc1ccnc(Br)c1 + OO (hydrogen peroxide) = CS(=O)c1ccnc(Br)c1 + O (water)	-200	-194
CSc1ccnc(Br)c1 + O[N+](=O)[O-] (nitric acid) = CSc1cc(Br)ncc1[N+](=O)[O-] + O (water)	-85	-80
NCC=NOC(=O)CCc1ccccc1 + ClCl (chlorine) = NC(Cl)C=NOC(=O)CCc1ccccc1 + Cl (hydrogen chloride)	-137	-130
NCC=NOC(=O)CCc1ccccc1 + ClCl (chlorine) = NCC=NOC(=O)CCc1cccc(Cl)c1 + Cl (hydrogen chloride)	-126	-121
NCC=NOC(=O)CCc1ccccc1 + C (methane) = CCC(=O)ON=CCN + Cc1ccccc1 (toluene)	12	-4
NCC=NOC(=O)CCc1ccccc1 + O[N+](=O)[O-] (nitric acid) = NCC=NOC(=O)CCc1ccc([N+](=O)[O-])cc1 + O (water)	-128	-121
NCC=NOC(=O)CCc1ccccc1 + O[N+](=O)[O-] (nitric acid) = NCC=NOC(=O)CCc1ccccc1[N+](=O)[O-] + O (water)	-122	-114
NCC=NOC(=O)CCc1ccccc1 + ClCl (chlorine) = NCC=NOC(=O)CC(Cl)c1ccccc1 + Cl (hydrogen chloride)	-118	-115
NCC=NOC(=O)CCc1ccccc1 + C (methane) = CC(=O)ON=CCN + CCc1ccccc1 (ethylbenzene)	13	-3
NCC=NOC(=O)CCc1ccccc1 + ClCl (chlorine) = NCC=NOC(=O)CCc1ccc(Cl)cc1 + Cl (hydrogen chloride)	-126	-119
Cc1nc2ccc(C(N)=O)cc2[nH]1 + C (methane) = Cc1ccc2nc(C)[nH]c2c1 + NC=O (formamide)	41	27
Cc1nc2ccc(C(N)=O)cc2[nH]1 + ClCl (chlorine) = NC(=O)c1ccc2nc(CCl)[nH]c2c1 + Cl (hydrogen chloride)	-107	-103
Cc1nc2ccc(C(N)=O)cc2[nH]1 + O (water) = Cc1nc2ccc(C(=O)O)cc2[nH]1 + N (ammonia)	-1	0
Cc1nc2ccc(C(N)=O)cc2[nH]1 + ClCl (chlorine) = Cc1nc2ccc(C(N)=O)c(Cl)c2[nH]1 + Cl (hydrogen chloride)	-111	-109
Cc1nc2ccc(C(N)=O)cc2[nH]1 + O[N+](=O)[O-] (nitric acid) = Cc1nc2c([N+](=O)[O-])cc(C(N)=O)cc2[nH]1 + O (water)	-108	-103
Cc1nc2ccc(C(N)=O)cc2[nH]1 + O[N+](=O)[O-] (nitric acid) = Cc1nc2ccc(C(N)=O)c([N+](=O)[O-])c2[nH]1 + O (water)	-111	-104
Cc1nc2ccc(C(N)=O)cc2[nH]1 + ClCl (chlorine) = Cc1nc2c(Cl)cc(C(N)=O)cc2[nH]1 + Cl (hydrogen chloride)	-118	-116